Calculated effects of one substituent (gas phase, 298.15 K, ±3 kJ/mol)

Bond dissociation enthalpy

| substituent | molecule | product | bond dissociation enthalpy (kJ/mol) |
| --- | --- | --- | --- |
| trimethylsilyl | C=Cc1cccc([Si](C)(C)C)c1 | C=Cc1cc[c]c([Si](C)(C)C)c1 + [H] | 466 |
| phenyl | C=Cc1cccc(-c2ccccc2)c1 | C=Cc1cc[c]c(-c2ccccc2)c1 + [H] | 472 |
| 4-(trifluoromethyl)phenyl | C=Cc1cccc(-c2ccc(C(F)(F)F)cc2)c1 | C=Cc1cc[c]c(-c2ccc(C(F)(F)F)cc2)c1 + [H] | 473 |
| H | styrene (C=Cc1ccccc1) | C=Cc1cc[c]cc1 + [H] | 473 |
| 4-nitrophenyl | C=Cc1cccc(-c2ccc([N+](=O)[O-])cc2)c1 | C=Cc1cc[c]c(-c2ccc([N+](=O)[O-])cc2)c1 + [H] | 473 |
| methylsulfinyl | C=Cc1cccc(S(C)=O)c1 | C=Cc1cc[c]c(S(C)=O)c1 + [H] | 473 |
| 2-furyl | C=Cc1cccc(-c2ccco2)c1 | C=Cc1cc[c]c(-c2ccco2)c1 + [H] | 473 |
| hydroxy | C=Cc1cccc(O)c1 | C=Cc1cc[c]c(O)c1 + [H] | 475 |
| formyl | C=Cc1cccc(C=O)c1 | C=Cc1cc[c]c(C=O)c1 + [H] | 476 |
| methoxycarbonyl | C=Cc1cccc(C(=O)OC)c1 | C=Cc1cc[c]c(C(=O)OC)c1 + [H] | 477 |
| propynyl | C=Cc1cccc(C#CC)c1 | C=Cc1cc[c]c(C#CC)c1 + [H] | 477 |
| bromo | C=Cc1cccc(Br)c1 | C=Cc1cc[c]c(Br)c1 + [H] | 479 |

| substituent | molecule | product | bond dissociation enthalpy (kJ/mol) |
| --- | --- | --- | --- |
| dimethylamino | CN(C)c1ccc(C(N)=O)[nH]1 | CN(C)c1c[c]c(C(N)=O)[nH]1 + [H] | 495 |
| benzyl | NC(=O)c1ccc(Cc2ccccc2)[nH]1 | NC(=O)c1[c]cc(Cc2ccccc2)[nH]1 + [H] | 496 |
| phenoxy | NC(=O)c1ccc(Oc2ccccc2)[nH]1 | NC(=O)c1[c]cc(Oc2ccccc2)[nH]1 + [H] | 496 |
| H | NC(=O)c1ccc[nH]1 | NC(=O)c1[c]cc[nH]1 + [H] | 497 |
| vinyl | C=Cc1ccc(C(N)=O)[nH]1 | C=Cc1c[c]c(C(N)=O)[nH]1 + [H] | 497 |
| carboxy | NC(=O)c1ccc(C(=O)O)[nH]1 | NC(=O)c1[c]cc(C(=O)O)[nH]1 + [H] | 498 |
| trifluoromethyl | NC(=O)c1ccc(C(F)(F)F)[nH]1 | NC(=O)c1[c]cc(C(F)(F)F)[nH]1 + [H] | 498 |

Hydrogenation of the C=O bond with [H][H]

| substituent | molecule | product | reaction enthalpy (kJ/mol) |
| --- | --- | --- | --- |
| nitro | O=C(CO[N+](=O)[O-])C[N+](=O)[O-] | O=[N+]([O-])CC(O)CO[N+](=O)[O-] | -91 |
| cyano | N#CCC(=O)CO[N+](=O)[O-] | N#CCC(O)CO[N+](=O)[O-] | -81 |
| methylsulfonyl | CS(=O)(=O)CC(=O)CO[N+](=O)[O-] | CS(=O)(=O)CC(O)CO[N+](=O)[O-] | -79 |
| methoxy | COCC(=O)CO[N+](=O)[O-] | COCC(O)CO[N+](=O)[O-] | -78 |
| ethynyl | C#CCC(=O)CO[N+](=O)[O-] | C#CCC(O)CO[N+](=O)[O-] | -77 |
| hydroxy | O=C(CO)CO[N+](=O)[O-] | O=[N+]([O-])OCC(O)CO | -73 |
| H | CC(=O)CO[N+](=O)[O-] | CC(O)CO[N+](=O)[O-] | -72 |
| benzyl | O=C(CCc1ccccc1)CO[N+](=O)[O-] | O=[N+]([O-])OCC(O)CCc1ccccc1 | -69 |